Bond dissociation enthalpies of CSc1cnno1, calculated (gas phase, 298.15 K, some bonds left out, ±0.4 kcal/mol)

| bond | radicals formed | bond dissociation enthalpy (kcal/mol) |
| --- | --- | --- |
| C-S | [CH3] + [S]c1cnno1 | 68.5 |
| C-H | [CH2]Sc1cnno1 + [H] | 96.0 |
| C-H | CSc1[c]nno1 + [H] | 121.9 |